Fish of single atoms of Cl, Na and O, Na7Cl3O5, calculated:

Start (Å):
Na (5.77, -0.02, 0.00); Na (4.09, 0.95, -0.00); Na (2.11, 1.83, -0.02); O (0.36, 2.76, -0.09); O (-1.36, 1.82, 0.00); Na (-2.91, 0.35, -0.02); Cl (-4.40, -0.89, 0.01); O (-5.79, -2.23, 0.01); O (-6.00, -0.07, -0.01); O (-6.02, 2.10, 0.01); Na (-4.48, 0.98, -0.06); Cl (-1.42, -1.86, -0.00); Na (0.26, -2.90, 0.03); Cl (2.13, -1.76, 0.06); Na (4.05, -0.84, 0.11)

Relaxed: Na7Cl3O5
Energy released: 665 kcal/mol, ±2%

Heart of single atoms of S and Zn, Zn13S7:

Start (Å):
Zn -0.04 2.62 0.00
S 1.07 4.83 -0.07
Zn 3.19 6.10 -0.08
Zn 5.71 5.87 -0.06
Zn 7.64 4.27 0.01
Zn 8.26 1.90 -0.06
S 7.55 -0.46 -0.06
S 5.93 -2.39 -0.00
S 4.06 -3.98 0.06
S 2.15 -5.73 -0.03
Zn 0.43 -7.60 0.09
Zn -2.06 -5.72 -0.09
S -3.96 -4.03 -0.06
Zn -5.81 -2.37 -0.10
Zn -7.49 -0.40 -0.00
Zn -8.19 1.85 -0.05
Zn -7.68 4.20 -0.08
S -5.69 5.81 -0.14
Zn -3.16 5.98 0.06
Zn -1.12 4.85 0.11

Relaxed: Zn13S7
Energy released: 330 kcal/mol, ±2%

Relaxed positions (Å):
Zn -1.87 1.78 -0.73
S -2.69 4.90 -3.91
Zn -2.40 3.17 -2.61
Zn 0.32 3.69 -1.44
Zn 0.53 1.56 0.58
Zn 0.18 0.06 2.77
S 1.76 -1.27 3.61
S 1.53 -2.12 1.74
S 2.70 -1.09 0.38
S 4.57 -2.00 0.35
Zn 3.39 -3.52 -0.74
Zn 1.34 -4.38 -1.47
S -0.76 -4.64 -1.81
Zn -1.11 -2.74 -0.80
Zn -1.21 -0.64 0.30
Zn -1.65 1.34 1.77
Zn -0.78 3.65 1.78
S -0.36 5.78 1.99
Zn -0.90 6.16 -0.07
Zn -1.77 5.93 -2.24

Heated to 2200 K, 1.5 ps at each temperature: Zn10S6, Zn2S and Zn

Wheel of single atoms of Al and O, Al12O15:

Start (Å):
O (5.52, 0.07, 0.05); O (5.03, 1.77, 0.03); Al (4.14, 3.42, 0.07); Al (2.64, 4.69, 0.02); Al (0.91, 5.24, -0.09); O (-0.95, 5.33, 0.07); Al (-2.77, 4.81, -0.07); Al (-4.14, 3.40, -0.01); O (-5.04, 1.92, -0.03); O (-5.59, 0.01, 0.05); Al (-5.05, -1.79, 0.03); O (-4.20, -3.35, 0.01); O (-2.77, -4.86, 0.02); Al (-0.80, -5.29, 0.03); O (0.90, -5.33, -0.01); Al (2.79, -4.87, -0.08); O (4.14, -3.45, -0.04); O (5.11, -1.73, -0.02); Al (-3.73, 0.10, -0.01); O (-1.80, 0.01, 0.01); Al (0.03, 0.04, 0.01); O (1.91, 0.12, -0.06); O (3.61, -0.12, -0.05); Al (-0.03, -3.79, 0.02); O (0.07, -1.86, 0.03); O (0.05, 1.79, 0.06); Al (-0.10, 3.62, 0.02)

Relaxed: Al12O11 and 2 O2 (oxygen)
Energy released: 4406 kJ/mol, ±2%